Computed vibrations (isolated molecules, harmonic):

N[C@H](CO)Cc1ccncc1, C8H12N2O

Frequencies (harmonic, cm-1): 42, 52, 96, 153, 236, 274, 278, 328, 351, 386, 408, 517, 529, 608, 643, 678, 756, 804, 843, 856, 876, 892, 964, 976, 984, 1005, 1009, 1033, 1081, 1092, 1101, 1128, 1177, 1210, 1238, 1248, 1268, 1279, 1325, 1362, 1373, 1390, 1420, 1445, 1448, 1493, 1519, 1532, 1610, 1649, 1656, 2983, 3000, 3039, 3106, 3111, 3167, 3172, 3185, 3194, 3503, 3590, 3764
Zero-point energy: 5.359 eV
Entropy at 298.15 K (vibrations below 60 cm^-1 counted as 60): 419.9 J/(mol K)
Rotational constants (GHz): 2.361, 0.660, 0.569

C[Si](C)(C)/C(O)=C/C(=O)C[N+](=O)[O-], C7H13NO4Si

Frequencies (harmonic, cm-1): 14, 27, 49, 67, 82, 112, 130, 147, 163, 172, 182, 190, 195, 227, 248, 315, 376, 402, 462, 507, 543, 633, 642, 680, 684, 709, 714, 769, 773, 777, 800, 830, 870, 873, 883, 909, 940, 974, 1002, 1176, 1217, 1223, 1290, 1292, 1299, 1328, 1375, 1413, 1439, 1452, 1456, 1461, 1462, 1468, 1470, 1479, 1611, 1612, 1662, 3030, 3032, 3032, 3112, 3114, 3115, 3116, 3118, 3123, 3124, 3188, 3225, 3307
Zero-point energy: 5.449 eV
Entropy at 298.15 K (vibrations below 60 cm^-1 counted as 60): 541.3 J/(mol K)
Rotational constants (GHz): 1.082, 0.379, 0.323

C[Si](C)(C)/C(O)=C\C(=O)C[N+](=O)[O-], C7H13NO4Si

Frequencies (harmonic, cm-1): 27, 39, 62, 65, 89, 111, 118, 158, 168, 193, 203, 217, 221, 223, 226, 261, 358, 401, 463, 476, 545, 580, 581, 589, 656, 689, 692, 699, 717, 757, 791, 832, 853, 870, 871, 874, 951, 971, 998, 1102, 1211, 1238, 1252, 1288, 1290, 1297, 1347, 1410, 1424, 1453, 1454, 1462, 1469, 1470, 1482, 1487, 1622, 1622, 1739, 3014, 3033, 3034, 3092, 3097, 3100, 3107, 3108, 3153, 3153, 3167, 3167, 3808
Zero-point energy: 5.439 eV
Entropy at 298.15 K (vibrations below 60 cm^-1 counted as 60): 541.7 J/(mol K)
Rotational constants (GHz): 1.331, 0.359, 0.328

C#C[C@]1(CNC(C)=O)CC[C@]2(F)CC[C@H](Cl)C[C@H]2C[C@H]1Cl, C16H22Cl2FNO

Frequencies (harmonic, cm-1): 29, 44, 46, 64, 65, 72, 85, 119, 141, 147, 174, 194, 199, 201, 236, 250, 268, 296, 328, 336, 358, 365, 395, 402, 413, 457, 476, 487, 501, 511, 530, 563, 576, 614, 628, 638, 648, 651, 665, 705, 722, 737, 777, 822, 851, 878, 892, 902, 920, 952, 972, 989, 999, 1012, 1018, 1058, 1073, 1078, 1085, 1096, 1118, 1121, 1142, 1160, 1169, 1182, 1190, 1193, 1220, 1238, 1258, 1273, 1278, 1296, 1299, 1316, 1326, 1342, 1360, 1370, 1382, 1386, 1389, 1395, 1402, 1404, 1409, 1413, 1424, 1469, 1475, 1479, 1481, 1484, 1489, 1492, 1496, 1510, 1551, 1755, 2166, 3032, 3039, 3047, 3047, 3052, 3055, 3056, 3070, 3075, 3083, 3093, 3095, 3100, 3102, 3107, 3109, 3116, 3134, 3136, 3154, 3457, 3650
Zero-point energy: 9.784 eV
Entropy at 298.15 K (vibrations below 60 cm^-1 counted as 60): 631.6 J/(mol K)
Rotational constants (GHz): 0.457, 0.152, 0.140

C#C[C@]1(CNC(C)=O)CC[C@]2(F)CC[C@H](Cl)C[C@H]2C[C@@H]1Cl, C16H22Cl2FNO

Frequencies (harmonic, cm-1): 10, 37, 50, 56, 75, 79, 88, 106, 124, 140, 175, 186, 199, 204, 226, 233, 278, 302, 316, 328, 348, 367, 382, 393, 420, 441, 468, 500, 504, 525, 546, 574, 591, 617, 631, 642, 646, 652, 661, 704, 716, 736, 768, 835, 844, 864, 895, 912, 924, 946, 973, 991, 996, 1008, 1021, 1055, 1060, 1081, 1092, 1110, 1123, 1131, 1136, 1160, 1174, 1188, 1191, 1203, 1214, 1248, 1264, 1275, 1284, 1301, 1318, 1326, 1327, 1350, 1364, 1378, 1383, 1388, 1394, 1397, 1403, 1408, 1409, 1416, 1425, 1472, 1475, 1479, 1480, 1485, 1487, 1490, 1494, 1495, 1553, 1749, 2167, 3026, 3037, 3043, 3049, 3053, 3055, 3057, 3061, 3083, 3088, 3090, 3098, 3099, 3105, 3109, 3111, 3129, 3141, 3146, 3149, 3458, 3642
Zero-point energy: 9.788 eV
Entropy at 298.15 K (vibrations below 60 cm^-1 counted as 60): 633.1 J/(mol K)
Rotational constants (GHz): 0.469, 0.152, 0.141

C#C[C@]1(CNC(C)=O)CC[C@]2(F)CC[C@H](Cl)C[C@@H]2C[C@@H]1Cl, C16H22Cl2FNO

Frequencies (harmonic, cm-1): 26, 34, 45, 51, 70, 78, 88, 120, 126, 145, 164, 184, 201, 223, 241, 250, 266, 280, 303, 309, 342, 357, 372, 392, 430, 450, 453, 460, 484, 515, 523, 546, 570, 600, 627, 634, 647, 661, 666, 689, 711, 775, 788, 835, 849, 886, 895, 909, 929, 971, 977, 998, 1008, 1019, 1024, 1058, 1060, 1077, 1084, 1100, 1112, 1135, 1146, 1150, 1160, 1171, 1190, 1196, 1233, 1244, 1253, 1271, 1278, 1300, 1307, 1313, 1336, 1337, 1351, 1356, 1376, 1383, 1390, 1392, 1394, 1405, 1407, 1413, 1420, 1480, 1482, 1486, 1489, 1491, 1495, 1499, 1503, 1510, 1562, 1747, 2161, 3026, 3036, 3038, 3041, 3046, 3050, 3057, 3069, 3077, 3082, 3084, 3095, 3098, 3103, 3110, 3125, 3127, 3143, 3146, 3150, 3456, 3655
Zero-point energy: 9.777 eV
Entropy at 298.15 K (vibrations below 60 cm^-1 counted as 60): 635.4 J/(mol K)
Rotational constants (GHz): 0.431, 0.143, 0.129